## Calculated bond lengths and angles (gas phase, atoms numbered as in the SMILES, hydrogens last)

### C#CC/C=C/C=C/c1ccc(N)cc1

bond	length (Å)
C1#C2	1.205
C2-C3	1.461
C3-C4	1.504
C4=C5	1.339
C5-C6	1.448
C6=C7	1.346
C7-C8	1.460
C8:C9	1.401
C9:C10	1.384
C10:C11	1.399
C11-N12	1.395
C11:C13	1.394
C13:C14	1.387
C14:C8	1.398
C1-H15	1.061
C3-H16	1.093
C3-H17	1.093
C4-H18	1.085
C5-H19	1.085
C6-H20	1.085
C7-H21	1.086
C9-H22	1.081
C10-H23	1.083
N12-H24	1.006
N12-H25	1.006
C13-H26	1.082
C14-H27	1.083

angle	value (degrees)
C1-C2-C3	179.6
C2-C3-C4	114.5
C3-C4-C5	125.4
C4-C5-C6	123.8
C5-C6-C7	122.5
C6-C7-C8	127.3
C7-C8-C9	123.5
C7-C8-C14	119.2
C9-C8-C14	117.3
C8-C9-C10	121.3
C9-C10-C11	120.8
C10-C11-N12	120.5
C10-C11-C13	118.5
N12-C11-C13	120.9

### C#CC/C=C\C=C\c1ccc(N)cc1

bond	length (Å)
C1#C2	1.205
C2-C3	1.465
C3-C4	1.504
C4=C5	1.343
C5-C6	1.449
C6=C7	1.347
C7-C8	1.459
C8:C9	1.398
C9:C10	1.387
C10:C11	1.394
C11-N12	1.395
C11:C13	1.399
C13:C14	1.383
C14:C8	1.401
C1-H15	1.061
C3-H16	1.088
C3-H17	1.093
C4-H18	1.083
C5-H19	1.085
C6-H20	1.082
C7-H21	1.086
C9-H22	1.083
C10-H23	1.082
N12-H24	1.006
N12-H25	1.006
C13-H26	1.083
C14-H27	1.081

angle	value (degrees)
C1-C2-C3	179.0
C2-C3-C4	111.9
C3-C4-C5	126.1
C4-C5-C6	126.9
C5-C6-C7	122.2
C6-C7-C8	127.1
C7-C8-C9	119.3
C7-C8-C14	123.5
C9-C8-C14	117.3
C8-C9-C10	121.8
C9-C10-C11	120.3
C10-C11-N12	120.9
C10-C11-C13	118.5
N12-C11-C13	120.5

### C#CC/C=C/C=C\c1ccncc1

bond	length (Å)
C1#C2	1.205
C2-C3	1.460
C3-C4	1.504
C4=C5	1.339
C5-C6	1.451
C6=C7	1.347
C7-C8	1.469
C8:C9	1.396
C9:C10	1.389
C10:N11	1.335
N11:C12	1.336
C12:C13	1.387
C13:C8	1.397
C1-H14	1.062
C3-H15	1.093
C3-H16	1.093
C4-H17	1.085
C5-H18	1.082
C6-H19	1.084
C7-H20	1.084
C9-H21	1.080
C10-H22	1.083
C12-H23	1.082
C13-H24	1.082

angle	value (degrees)
C1-C2-C3	178.9
C2-C3-C4	114.2
C3-C4-C5	125.1
C4-C5-C6	122.5
C5-C6-C7	126.7
C6-C7-C8	127.1
C7-C8-C9	123.5
C7-C8-C13	119.7
C9-C8-C13	116.7
C8-C9-C10	119.3
C9-C10-N11	124.2
C10-N11-C12	116.4
N11-C12-C13	123.9
C12-C13-C8	119.6

### C#CC/C=C\C=C/c1ccncc1

bond	length (Å)
C1#C2	1.205
C2-C3	1.464
C3-C4	1.503
C4=C5	1.342
C5-C6	1.453
C6=C7	1.347
C7-C8	1.468
C8:C9	1.396
C9:C10	1.389
C10:N11	1.335
N11:C12	1.336
C12:C13	1.387
C13:C8	1.396
C1-H14	1.061
C3-H15	1.088
C3-H16	1.093
C4-H17	1.083
C5-H18	1.082
C6-H19	1.082
C7-H20	1.084
C9-H21	1.080
C10-H22	1.082
C12-H23	1.082
C13-H24	1.081

angle	value (degrees)
C1-C2-C3	178.7
C2-C3-C4	111.6
C3-C4-C5	126.4
C4-C5-C6	125.7
C5-C6-C7	126.2
C6-C7-C8	127.2
C7-C8-C9	123.4
C7-C8-C13	119.8
C9-C8-C13	116.8
C8-C9-C10	119.3
C9-C10-N11	124.1
C10-N11-C12	116.4
N11-C12-C13	123.9
C12-C13-C8	119.5

### C#CC/C=C\C=C\c1ccncc1

bond	length (Å)
C1#C2	1.205
C2-C3	1.464
C3-C4	1.503
C4=C5	1.342
C5-C6	1.448
C6=C7	1.345
C7-C8	1.462
C8:C9	1.395
C9:C10	1.389
C10:N11	1.334
N11:C12	1.338
C12:C13	1.386
C13:C8	1.398
C1-H14	1.061
C3-H15	1.093
C3-H16	1.088
C4-H17	1.083
C5-H18	1.084
C6-H19	1.082
C7-H20	1.085
C9-H21	1.082
C10-H22	1.082
C12-H23	1.082
C13-H24	1.080

angle	value (degrees)
C1-C2-C3	178.9
C2-C3-C4	111.6
C3-C4-C5	126.3
C4-C5-C6	126.5
C5-C6-C7	122.3
C6-C7-C8	126.0
C7-C8-C9	119.6
C7-C8-C13	123.9
C9-C8-C13	116.6
C8-C9-C10	119.7
C9-C10-N11	123.8
C10-N11-C12	116.3
N11-C12-C13	124.2
C12-C13-C8	119.3